Computed positions (Å) and forces (kJ/mol/Å, ±0.9), one bond to hydrogen stretched or pressed. Atoms in the order of the SMILES, hydrogens last

molecule,bond,relaxed length (Å),length (Å),"force on H, away from its neighbour (kJ/mol/Å)",energy above the relaxed shape (kJ/mol)
CO/C(C[SiH3])=N\CC(=O)O,C7–H20,1.091,1.004,355.9,14.3

CO/C(C[SiH3])=N\CC(=O)O

21
positions, forces
C 0.281 2.163 -1.900 -2.4 0.9 4.0
O 0.703 1.412 -0.765 1.3 1.0 -1.3
C -0.027 0.347 -0.365 -0.4 -1.1 2.4
C -1.269 -0.038 -1.102 0.8 1.0 3.0
Si -2.089 -1.543 -0.322 -0.7 -0.5 0.8
N 0.355 -0.326 0.643 -7.1 -5.1 -6.1
C 1.568 0.079 1.326 31.3 -310.4 -119.9
C 1.865 -0.851 2.491 2.3 -11.6 -2.6
O 2.831 -0.716 3.190 -2.6 2.1 0.0
O 0.970 -1.827 2.678 0.4 2.1 -0.1
H 1.019 2.949 -2.014 0.9 1.0 -0.7
H 0.265 1.548 -2.796 -0.2 -1.3 -2.0
H -0.699 2.607 -1.737 1.6 -0.9 -0.8
H -1.035 -0.252 -2.147 0.2 -0.2 -2.4
H -1.975 0.796 -1.114 0.0 -0.4 -0.3
H -2.491 -1.255 1.064 0.0 -0.4 -0.2
H -3.299 -1.831 -1.120 0.3 0.1 -0.1
H -1.195 -2.711 -0.373 -0.2 0.3 -0.1
H 2.433 0.067 0.662 1.0 -7.5 -1.9
H 1.498 1.011 1.693 -27.4 331.0 128.0
H 0.299 -1.712 1.981 1.1 -0.3 0.2